## Conformers, calculated (isolated molecules, atoms numbered as in the SMILES, hydrogens last, machine-learned potential, ±0.4 kJ/mol)

### O=C(/C=C\C(O)O)Cc1ccccc1

conformer: shape, relative energy (kJ/mol)
- 1: O1-C2-C3-C4 -18°; C3-C4-C5-O6 -169°; C4-C5-O6-H18 -171°; C4-C5-O7-H19 -75°; O1-C2-C8-C9 -111°; hydrogen bond O7-H···O1 2.00 Å, 0.0
- 2: O1-C2-C3-C4 16°; C3-C4-C5-O6 -73°; C4-C5-O6-H18 75°; C4-C5-O7-H19 171°; O1-C2-C8-C9 -117°; hydrogen bond O6-H···O1 2.00 Å, 0.4
- 3: O1-C2-C3-C4 -2°; C3-C4-C5-O6 64°; C4-C5-O6-H18 -65°; C4-C5-O7-H19 66°; O1-C2-C8-C9 -116°; hydrogen bond O6-H···O1 2.04 Å; hydrogen bond O7-H···O1 2.09 Å, 3.1

### C#C[C@H]1c2cnsc2[C@H](/C(=N/c2cnncn2)NN)N[C@H]1F

- 1: C8-C9-C10-N11 125°; C10-N11-C12-C13 -178°; C9-C10-N18-N19 -4°; C10-N18-N19-H30 -38°; hydrogen bond N18-H···N17 1.90 Å; hydrogen bond N19-H···N20 2.26 Å, 0.0
- 2: C8-C9-C10-N11 -96°; C10-N11-C12-C13 -178°; C9-C10-N18-N19 -2°; C10-N18-N19-H30 121°; hydrogen bond N18-H···N17 1.86 Å; hydrogen bond N20-H···N11 2.07 Å, 4.2
- 3: C8-C9-C10-N11 -7°; C10-N11-C12-C13 -179°; C9-C10-N18-N19 0°; C10-N18-N19-H30 129°; hydrogen bond N18-H···N17 1.86 Å, 7.1
- 4: C8-C9-C10-N11 -104°; C10-N11-C12-C13 178°; C9-C10-N18-N19 5°; C10-N18-N19-H30 -124°; hydrogen bond N18-H···N17 1.86 Å, 9.0
- 5: C8-C9-C10-N11 108°; C10-N11-C12-C13 178°; C9-C10-N18-N19 4°; C10-N18-N19-H30 100°; hydrogen bond N18-H···N17 1.85 Å, 20.4

### CN[C@](c1conn1)(c1nnc(B(O)O)[nH]1)P(C)C

- 1: C1-N2-C3-C4 50°; N2-C3-C4-C5 -136°; N2-C3-C9-N10 161°; N11-C12-B13-O14 0°; C12-B13-O14-H25 0°, 0.0
- 2: C1-N2-C3-C4 54°; N2-C3-C4-C5 -142°; N2-C3-C9-N10 149°; N11-C12-B13-O14 180°; C12-B13-O14-H25 -180°, 4.2
- 3: C1-N2-C3-C4 -161°; N2-C3-C4-C5 -138°; N2-C3-C9-N10 -174°; N11-C12-B13-O14 180°; C12-B13-O14-H25 -180°, 19.8
- 4: C1-N2-C3-C4 54°; N2-C3-C4-C5 -142°; N2-C3-C9-N10 151°; N11-C12-B13-O14 -178°; C12-B13-O14-H25 -179°, 33.9
- 5: C1-N2-C3-C4 67°; N2-C3-C4-C5 -148°; N2-C3-C9-N10 135°; N11-C12-B13-O14 1°; C12-B13-O14-H25 -180°, 48.7